## Computed bond dissociation enthalpies of CC(C)C1CC(=O)OC1=O (isolated molecules, 298.15 K, machine-learned potential, ±0.5 kcal/mol)

bond	radicals formed	bond dissociation enthalpy (kcal/mol)
C-H	[CH2]C(C)C1CC(=O)OC1=O + hydrogen atom, [H]	101.4
C-H	C[C](C)C1CC(=O)OC1=O + hydrogen atom, [H]	96.8
C-H	CC(C)C1[CH]C(=O)OC1=O + hydrogen atom, [H]	94.3
C-H	CC(C)[C]1CC(=O)OC1=O + hydrogen atom, [H]	90.5
C-C	methyl radical, [CH3] + C[CH]C1CC(=O)OC1=O	89.2
C-C	isopropyl radical, C[CH]C + O=C1[CH]CC(=O)O1	82.8